Electron affinities of radicals, computed (isolated molecules, 298.15 K, machine-learned potential, ±0.03 eV)

| radical | anion | electron affinity (eV) |
| --- | --- | --- |
| C=CC(CC(C=C)C1CO1)c1ccc([NH])cc1 | C=CC(CC(C=C)C1CO1)c1ccc([NH-])cc1 | 1.803 |